## Electron affinities of radicals, calculated (isolated molecules, 298.15 K, ±0.4 kcal/mol)

| radical | anion | electron affinity (kcal/mol) |
| --- | --- | --- |
| [CH2]S(=O)CN=C=O | [CH2-]S(=O)CN=C=O | 52.9 |
| CS(=O)[CH]N=C=O | CS(=O)[CH-]N=C=O | 43.9 |
| N#C[CH]N=C=O | N#C[CH-]N=C=O | 45.0 |